Reaction enthalpies from bond strengths (calculated, gas phase, 298.15 K, bond dissociation enthalpies in kJ/mol, machine-learned potential, ±2 kJ/mol)

CC(C)CC(=O)C(=O)O + methane, C → CC(=O)C(=O)CC(C)C + water, O: ΔH 39.0 kJ/mol
  broken: C-O in CC(C)CC(=O)C(=O)O 450.6, C-H in methane, C 438.0
  formed: C-C in CC(=O)C(=O)CC(C)C 353.2, O-H in water, O 496.4

Nc1ccc(N)s1 + methane, C → methylamine, CN + 2-aminothiophene, Nc1cccs1: ΔH 27.7 kJ/mol
  broken: N-C in Nc1ccc(N)s1 434.4, C-H in methane, C 438.0
  formed: N-C in methylamine, CN 352.4, C-H in 2-aminothiophene, Nc1cccs1 492.3

NCc1csc(C=O)n1 + chloromethane, CCl → methane, C + NC(Cl)c1csc(C=O)n1: ΔH -39.0 kJ/mol
  broken: H-C in NCc1csc(C=O)n1 336.2, C-Cl in chloromethane, CCl 349.7
  formed: H-C in methane, C 438.0, C-Cl in NC(Cl)c1csc(C=O)n1 286.9